Computed geometry and vibrations (isolated molecules, Å, at the energy minimum):

COc1ccc([C@@H]2C[C@H]2C2CCC2)cc1, C14H18O:

Harmonic vibrations (cm^-1): 28, 50, 64, 81, 105, 138, 170, 205, 236, 267, 291, 336, 399, 411, 423, 446, 470, 540, 561, 623, 647, 716, 733, 763, 786, 820, 826, 840, 883, 907, 914, 934, 941, 953, 961, 967, 972, 1009, 1030, 1054, 1067, 1085, 1105, 1107, 1120, 1135, 1183, 1198, 1201, 1208, 1215, 1220, 1243, 1253, 1256, 1259, 1274, 1285, 1286, 1312, 1333, 1338, 1396, 1448, 1460, 1480, 1482, 1491, 1506, 1506, 1518, 1519, 1559, 1628, 1668, 3019, 3033, 3053, 3057, 3066, 3085, 3112, 3116, 3130, 3134, 3136, 3151, 3155, 3173, 3173, 3203, 3218, 3226
Zero-point energy: 180.2 kcal/mol
Entropy at 298.15 K (vibrations below 60 cm^-1 counted as 60): 496.2 J/(mol K)
Rotational constants (GHz): 1.733, 0.225, 0.218

33
COc1ccc([C@@H]2C[C@H]2C2CCC2)cc1 C14H18O
H -0.7798 2.9642 1.0223
C -0.5582 -1.1279 2.0518
H -0.2794 3.6442 3.9711
H -2.5650 1.9724 2.7951
H -1.6249 -2.1994 -2.8339
C -0.7605 0.2869 1.5985
H 2.3515 -2.7124 -4.7284
C 1.5631 -0.9136 -1.1157
H 0.3456 1.1431 3.1993
C 0.3901 -0.9692 -0.3731
H 1.2989 -2.4244 -6.1303
H 0.8197 3.1285 1.7734
H -1.2382 -1.8889 1.6978
H -1.6981 -1.5002 -0.4747
C -0.9643 3.4188 3.1549
C 0.3859 -0.5231 1.0410
C -0.7350 -1.8358 -2.3401
H -1.5776 0.4565 0.9053
H 2.4696 -0.5533 -0.6462
C 0.4537 -1.7705 -3.0695
H -0.1833 -1.2809 3.0538
C -0.4733 1.4195 2.5290
C 1.6098 -1.3070 -2.4540
O 0.3775 -2.1815 -4.3660
H 1.3630 -0.2499 1.4193
C -0.2118 2.8270 1.9431
C -1.6291 2.0388 3.3511
H 2.5440 -1.2460 -2.9903
C -0.7621 -1.4404 -1.0153
C 1.5585 -2.0816 -5.1343
H 1.9099 -1.0493 -5.1852
H -1.7902 1.6783 4.3648
H -1.6099 4.2770 2.9856

COc1ccc([C@@H]2C[C@H]2C=O)cc1, C11H12O2:

Harmonic vibrations (cm^-1): 22, 61, 78, 101, 132, 198, 208, 246, 270, 310, 360, 412, 428, 491, 521, 556, 643, 689, 705, 743, 814, 825, 829, 848, 859, 926, 953, 980, 999, 1031, 1044, 1053, 1082, 1084, 1111, 1128, 1147, 1183, 1193, 1205, 1214, 1246, 1285, 1334, 1340, 1348, 1417, 1430, 1449, 1479, 1490, 1507, 1518, 1560, 1626, 1666, 1755, 2945, 3022, 3089, 3149, 3152, 3160, 3176, 3185, 3191, 3207, 3221, 3248
Zero-point energy: 128.5 kcal/mol
Entropy at 298.15 K (vibrations below 60 cm^-1 counted as 60): 456.7 J/(mol K)
Rotational constants (GHz): 2.960, 0.330, 0.307

25
COc1ccc([C@@H]2C[C@H]2C=O)cc1 C11H12O2
H 0.0286 1.5136 -4.6508
C 0.0120 -0.3254 -0.5101
C 0.2650 -0.3047 1.9063
H -1.6009 0.1068 5.2510
H 0.6094 1.7035 -2.2773
H -0.1410 0.7191 4.4445
H 2.5524 0.3791 -1.4434
C 0.8016 -0.4426 0.6244
C -1.0924 -0.0472 2.0546
H -2.9566 0.2681 1.0579
H 0.9121 -0.4056 2.7636
C 1.9529 -0.0805 -2.2140
O -1.7226 0.1042 3.2493
C 0.4763 0.6245 -4.1755
C -1.3540 -0.0689 -0.3380
C -1.9033 0.0695 0.9219
C -0.9293 -0.0349 4.4114
H -1.9899 0.0239 -1.2091
H 2.4804 -0.6609 -2.9556
H 1.8568 -0.6569 0.5197
C 0.7977 0.7467 -2.7417
H -0.4820 -1.0289 4.4663
O 0.6690 -0.3819 -4.8223
H 0.1883 -1.3279 -2.4540
C 0.5695 -0.4927 -1.8792